A molecule relaxed and distorted, computed positions (pm). Atoms in the order of the SMILES, hydrogens last

# O=C(O)[C@H](CO)CC1CC1

969 zJ higher:
atom x y z
O1 -95.7 -108.6 269.3
C2 -110.0 -30.2 200.1
O3 -144.3 114.0 266.3
C4 -85.8 -5.9 63.0
C5 -74.1 -162.3 12.0
O6 -184.3 -236.3 46.8
C7 24.9 74.9 28.3
C8 40.2 102.1 -133.6
C9 193.3 143.7 -192.4
C10 138.2 1.9 -205.3
H11 -163.8 102.5 351.3
H12 -175.8 31.8 14.7
H13 25.0 -201.5 60.9
H14 -59.0 -154.0 -96.5
H15 -175.5 -250.6 127.5
H16 128.9 32.9 62.7
H17 3.7 176.9 44.3
H18 -45.2 134.0 -166.6
H19 258.3 153.9 -102.0
H20 180.0 214.8 -267.1
H21 121.0 -11.9 -293.8
H22 192.1 -79.2 -140.3

Relaxed:
atom x y z
O1 -97.8 -110.1 281.8
C2 -108.5 -13.8 209.7
O3 -139.8 108.0 257.7
C4 -88.8 -13.7 60.2
C5 -71.3 -156.6 10.6
O6 -181.6 -238.8 42.6
C7 29.5 77.2 23.5
C8 48.9 91.5 -125.1
C9 181.0 141.1 -176.3
C10 140.6 -2.1 -198.7
H11 -150.3 97.7 353.2
H12 -180.0 28.2 16.7
H13 21.5 -197.8 51.2
H14 -63.4 -156.0 -97.8
H15 -180.1 -250.0 138.1
H16 121.1 36.6 67.7
H17 13.5 175.3 68.1
H18 -38.6 124.9 -179.5
H19 258.1 160.4 -103.1
H20 181.2 207.7 -261.2
H21 113.8 -32.1 -298.9
H22 191.2 -77.8 -140.6